One bond to hydrogen stretched or pressed, calculated positions (Å) and forces (eV/Å, ±0.009). Atoms in the order of the SMILES, hydrogens last

molecule	bond	relaxed length (Å)	length (Å)	force on H, away from its neighbour (eV/Å)	energy above the relaxed shape (eV)
NC(=O)Cc1ccncc1	C4–H14	1.090	1.307	-3.918	0.522
CO/C(CC(=O)O)=N/C[N+](=O)[O-]	C1–H15	1.084	1.301	-4.116	0.549
CC(C)[C@@H](N)C(=O)NC[N+](=O)[O-]	N8–H23	1.008	1.210	-4.858	0.607

NC(=O)Cc1ccncc1

18
positions, forces
N -2.303 -1.508 0.345 0.002 -0.028 -0.028
C -2.099 -0.166 0.427 -0.030 -0.247 0.120
O -2.837 0.642 -0.099 0.070 0.065 0.035
C -0.867 0.253 1.210 0.625 -2.113 2.479
C 0.328 0.332 0.295 0.051 -0.171 0.165
C 1.463 -0.441 0.508 0.042 0.003 -0.037
C 2.528 -0.342 -0.382 -0.014 0.006 0.013
N 2.531 0.460 -1.446 0.012 0.007 -0.013
C 1.435 1.200 -1.643 0.028 -0.002 -0.010
C 0.322 1.175 -0.815 -0.057 0.019 0.034
H -1.597 -2.154 0.644 -0.008 0.034 0.012
H -3.009 -1.833 -0.290 -0.002 0.014 -0.009
H -1.084 1.232 1.634 0.034 -0.112 0.152
H -0.628 -0.582 2.187 -0.721 2.523 -2.909
H 1.527 -1.110 1.356 -0.013 0.007 0.003
H 3.420 -0.935 -0.229 -0.003 0.000 -0.003
H 1.451 1.847 -2.510 -0.007 -0.005 0.007
H -0.539 1.791 -1.031 -0.006 0.001 -0.011

CO/C(CC(=O)O)=N/C[N+](=O)[O-]

20
positions, forces
C -0.873 -2.605 -0.992 1.237 -3.318 -0.325
O 0.183 -1.936 -0.294 -0.042 -0.248 -0.081
C -0.016 -0.640 -0.047 -0.009 0.049 -0.002
C 1.169 -0.064 0.677 0.027 0.006 0.009
C 2.092 0.695 -0.243 0.018 -0.025 0.021
O 1.791 1.165 -1.307 -0.018 0.018 -0.019
O 3.314 0.821 0.301 0.005 0.017 -0.009
N -1.088 -0.069 -0.418 -0.026 -0.005 -0.005
C -1.252 1.320 -0.153 -0.027 -0.006 -0.022
N -1.883 1.551 1.208 0.003 -0.009 0.015
O -2.670 2.477 1.295 -0.004 0.010 -0.012
O -1.527 0.834 2.128 0.002 -0.003 0.003
H -1.039 -2.138 -1.960 0.091 -0.167 -0.035
H -1.791 -2.560 -0.413 0.038 -0.180 0.027
H -0.467 -3.834 -1.128 -1.296 3.884 0.422
H 1.724 -0.865 1.158 0.000 -0.003 0.000
H 0.839 0.617 1.461 -0.007 -0.006 0.001
H 3.838 1.350 -0.315 -0.008 -0.016 0.009
H -1.945 1.767 -0.854 0.002 -0.004 0.005
H -0.333 1.907 -0.130 0.014 0.003 0.001

CC(C)[C@@H](N)C(=O)NC[N+](=O)[O-]

25
positions, forces
C -2.209 -0.008 -2.135 -0.021 0.026 -0.024
C -0.822 0.111 -1.520 0.006 -0.026 0.005
C -0.053 -1.202 -1.637 -0.012 0.014 0.017
C -0.910 0.593 -0.065 0.052 0.050 -0.001
N -1.553 -0.322 0.877 -0.058 -0.076 0.067
C 0.480 0.980 0.436 -0.119 -0.220 0.303
O 1.309 1.515 -0.274 0.038 0.047 -0.048
N 0.710 0.711 1.757 -3.069 -2.428 2.175
C 2.012 0.824 2.266 -0.048 -0.035 0.007
N 2.890 -0.375 1.898 0.017 -0.029 0.005
O 4.047 -0.302 2.274 -0.021 -0.007 -0.007
O 2.392 -1.299 1.283 0.030 0.002 0.005
H -2.800 -0.777 -1.635 0.002 -0.010 0.006
H -2.755 0.935 -2.071 0.005 -0.011 -0.004
H -2.138 -0.284 -3.187 -0.002 -0.004 0.017
H -0.261 0.879 -2.053 -0.005 0.004 0.011
H 0.093 -1.457 -2.685 -0.004 -0.002 -0.018
H -0.604 -2.030 -1.184 0.004 -0.003 -0.002
H 0.927 -1.141 -1.166 0.008 0.001 0.007
H -1.484 1.524 -0.050 -0.015 -0.006 0.002
H -2.558 -0.271 0.793 -0.001 0.000 0.005
H -1.288 -1.279 0.675 0.000 -0.002 -0.024
H -0.131 0.034 2.304 3.195 2.702 -2.492
H 2.533 1.674 1.839 0.008 0.009 -0.015
H 2.035 0.856 3.350 0.008 0.003 0.007